Conformers (calculated, isolated molecules, atoms numbered as in the SMILES, hydrogens last, ±0.1 kcal/mol)

C[S@](=O)[C@H]1C=C(c2ccco2)C1

conformer: shape | ΔE (kcal/mol)
1: C1-S2-C4-C5 66°; C5-C6-C7-C8 -180° | 0.00
2: C1-S2-C4-C5 -176°; C5-C6-C7-C8 -178° | 0.17
3: C1-S2-C4-C5 -41°; C5-C6-C7-C8 -179° | 0.47
4: C1-S2-C4-C5 -176°; C5-C6-C7-C8 2° | 0.82
5: C1-S2-C4-C5 -42°; C5-C6-C7-C8 0° | 1.63

C[S@](=O)[C@@H]1C=C(c2ccco2)C1

1: C1-S2-C4-C5 -73°; C5-C6-C7-C8 178° | 0.00
2: C1-S2-C4-C5 39°; C5-C6-C7-C8 178° | 0.97
3: C1-S2-C4-C5 -74°; C5-C6-C7-C8 -5° | 1.11
4: C1-S2-C4-C5 41°; C5-C6-C7-C8 0° | 1.76

CO[C@]1(S(=O)(=O)NC2(CO)CCC2)Cc2cncc(P(C)C)c2C1

1: C1-O2-C3-S4 88°; O2-C3-S4-O5 171°; C3-S4-N7-C8 77°; S4-N7-C8-C9 47°; N7-C8-C9-O10 -81°; hydrogen bond O10-H···O5 1.88 Å | 0.00
2: C1-O2-C3-S4 89°; O2-C3-S4-O5 -56°; C3-S4-N7-C8 -69°; S4-N7-C8-C9 -37°; N7-C8-C9-O10 -60°; hydrogen bond O10-H···O5 2.05 Å | 0.03
3: C1-O2-C3-S4 -88°; O2-C3-S4-O5 63°; C3-S4-N7-C8 179°; S4-N7-C8-C9 71°; N7-C8-C9-O10 -84°; hydrogen bond O10-H···O6 1.91 Å | 1.92
4: C1-O2-C3-S4 91°; O2-C3-S4-O5 176°; C3-S4-N7-C8 -112°; S4-N7-C8-C9 67°; N7-C8-C9-O10 -88°; hydrogen bond O10-H···O6 1.89 Å | 1.92
5: C1-O2-C3-S4 64°; O2-C3-S4-O5 48°; C3-S4-N7-C8 117°; S4-N7-C8-C9 79°; N7-C8-C9-O10 -78°; hydrogen bond O10-H···O6 2.00 Å | 2.12

CN(C)/C=C\C(=O)C[SiH3]

1: C1-N2-C4-C5 166°; C4-C5-C6-O7 -13°; C5-C6-C8-Si9 -84° | 0.00
2: C1-N2-C4-C5 -15°; C4-C5-C6-O7 -13°; C5-C6-C8-Si9 -86° | 0.00
3: C1-N2-C4-C5 166°; C4-C5-C6-O7 -10°; C5-C6-C8-Si9 84° | 0.11